Effects of one substituent, computed (gas phase, 298.15 K, machine-learned potential, ±2 kJ/mol)

Bond dissociation enthalpy

| substituent | molecule | product | bond dissociation enthalpy (kJ/mol) |
| --- | --- | --- | --- |
| phenyl | CC(=O)Nc1ccc(-c2ccccc2)o1 | CC(=O)Nc1c[c]c(-c2ccccc2)o1 + [H] | 499.8 |
| cyclopropyl | CC(=O)Nc1ccc(C2CC2)o1 | CC(=O)Nc1c[c]c(C2CC2)o1 + [H] | 500.4 |
| methylthio | CSc1ccc(NC(C)=O)o1 | CSc1[c]cc(NC(C)=O)o1 + [H] | 501.7 |
| ethynyl | C#Cc1ccc(NC(C)=O)o1 | C#Cc1[c]cc(NC(C)=O)o1 + [H] | 503.2 |
| methoxycarbonyl | COC(=O)c1ccc(NC(C)=O)o1 | COC(=O)c1[c]cc(NC(C)=O)o1 + [H] | 504.1 |
| amino | CC(=O)Nc1ccc(N)o1 | CC(=O)Nc1c[c]c(N)o1 + [H] | 504.6 |
| carbamoyl | CC(=O)Nc1ccc(C(N)=O)o1 | CC(=O)Nc1c[c]c(C(N)=O)o1 + [H] | 505.0 |
| fluoro | CC(=O)Nc1ccc(F)o1 | CC(=O)Nc1c[c]c(F)o1 + [H] | 509.7 |

| substituent | molecule | product | bond dissociation enthalpy (kJ/mol) |
| --- | --- | --- | --- |
| nitro | N#CC(CC(F)F)[N+](=O)[O-] | N#CC([CH]C(F)F)[N+](=O)[O-] + [H] | 429.3 |
| H | N#CCCC(F)F | N#CC[CH]C(F)F + [H] | 429.3 |
| dimethylamino | CN(C)C(C#N)CC(F)F | CN(C)C(C#N)[CH]C(F)F + [H] | 430.2 |
| benzyl | N#CC(Cc1ccccc1)CC(F)F | N#CC([CH]C(F)F)Cc1ccccc1 + [H] | 430.5 |
| hydroxy | N#CC(O)CC(F)F | N#CC(O)[CH]C(F)F + [H] | 434.5 |
| fluoro | N#CC(F)CC(F)F | N#CC(F)[CH]C(F)F + [H] | 439.2 |

Proton affinity

| substituent | molecule | product | proton affinity (kJ/mol) |
| --- | --- | --- | --- |
| fluoro | O=C(CF)Nc1cccc(-c2ccccc2)c1 | [OH+]=C(CF)Nc1cccc(-c2ccccc2)c1 | 860.0 |
| cyano | N#CCC(=O)Nc1cccc(-c2ccccc2)c1 | N#CCC(=[OH+])Nc1cccc(-c2ccccc2)c1 | 861.9 |
| chloro | O=C(CCl)Nc1cccc(-c2ccccc2)c1 | [OH+]=C(CCl)Nc1cccc(-c2ccccc2)c1 | 866.2 |
| mercapto | O=C(CS)Nc1cccc(-c2ccccc2)c1 | [OH+]=C(CS)Nc1cccc(-c2ccccc2)c1 | 886.2 |
| hydroxy | O=C(CO)Nc1cccc(-c2ccccc2)c1 | OCC(=[OH+])Nc1cccc(-c2ccccc2)c1 | 904.2 |
| H | CC(=O)Nc1cccc(-c2ccccc2)c1 | CC(=[OH+])Nc1cccc(-c2ccccc2)c1 | 905.6 |
| vinyl | C=CCC(=O)Nc1cccc(-c2ccccc2)c1 | C=CCC(=[OH+])Nc1cccc(-c2ccccc2)c1 | 908.4 |
| amino | NCC(=O)Nc1cccc(-c2ccccc2)c1 | NCC(=[OH+])Nc1cccc(-c2ccccc2)c1 | 919.4 |